Computed enthalpies of homolysis (isolated molecules, 298.15 K, ±0.5 kcal/mol):

C=CN1CCC(C#N)C1

{"bond": "C-N", "radicals_formed": "vinyl radical, [CH]=C + N#CC1CC[N]C1", "enthalpy_of_homolysis_kcal_per_mol": 94.4}
{"bond": "C-C", "radicals_formed": "C=CN1C[CH]CC1 + [C]#N", "enthalpy_of_homolysis_kcal_per_mol": 117.5}
{"bond": "C-H", "radicals_formed": "[CH]=CN1CCC(C#N)C1 + hydrogen atom, [H]", "enthalpy_of_homolysis_kcal_per_mol": 113.0}
{"bond": "C-H", "radicals_formed": "C=[C]N1CCC(C#N)C1 + hydrogen atom, [H]", "enthalpy_of_homolysis_kcal_per_mol": 107.1}
{"bond": "C-H", "radicals_formed": "C=CN1[CH]CC(C#N)C1 + hydrogen atom, [H]", "enthalpy_of_homolysis_kcal_per_mol": 89.9}
{"bond": "C-H", "radicals_formed": "C=CN1C[CH]C(C#N)C1 + hydrogen atom, [H]", "enthalpy_of_homolysis_kcal_per_mol": 98.9}
{"bond": "C-H", "radicals_formed": "C=CN1CC[C](C#N)C1 + hydrogen atom, [H]", "enthalpy_of_homolysis_kcal_per_mol": 89.2}
{"bond": "C-H", "radicals_formed": "C=CN1[CH]C(C#N)CC1 + hydrogen atom, [H]", "enthalpy_of_homolysis_kcal_per_mol": 89.5}

O=C(O)C1CN=NN1

{"bond": "C-O", "radicals_formed": "O=[C]C1CN=NN1 + hydroxyl radical, [OH]", "enthalpy_of_homolysis_kcal_per_mol": 109.4}
{"bond": "C-C", "radicals_formed": "O=[C]O + [CH]1CN=NN1", "enthalpy_of_homolysis_kcal_per_mol": 82.7}
{"bond": "O-H", "radicals_formed": "[O]C(=O)C1CN=NN1 + hydrogen atom, [H]", "enthalpy_of_homolysis_kcal_per_mol": 111.1}
{"bond": "C-H", "radicals_formed": "O=C(O)[C]1CN=NN1 + hydrogen atom, [H]", "enthalpy_of_homolysis_kcal_per_mol": 80.8}
{"bond": "C-H", "radicals_formed": "O=C(O)C1[CH]N=NN1 + hydrogen atom, [H]", "enthalpy_of_homolysis_kcal_per_mol": 84.3}
{"bond": "N-H", "radicals_formed": "O=C(O)C1CN=N[N]1 + hydrogen atom, [H]", "enthalpy_of_homolysis_kcal_per_mol": 95.5}

O=[N+]([O-])Cn1cnnn1

{"bond": "C-N", "radicals_formed": "[CH2][N+](=O)[O-] + C1=NN=N[N]1", "enthalpy_of_homolysis_kcal_per_mol": 92.7}
{"bond": "C-H", "radicals_formed": "O=[N+]([O-])[CH]n1cnnn1 + hydrogen atom, [H]", "enthalpy_of_homolysis_kcal_per_mol": 94.5}
{"bond": "C-H", "radicals_formed": "O=[N+]([O-])Cn1[c]nnn1 + hydrogen atom, [H]", "enthalpy_of_homolysis_kcal_per_mol": 121.4}
{"bond": "C-N", "radicals_formed": "O=[N+][O-] + [CH2]n1cnnn1", "enthalpy_of_homolysis_kcal_per_mol": 50.5}